Distorted molecules: calculated positions (Å) and forces (kcal/mol/Å, ±0.2); atoms in the order of the SMILES, hydrogens last

**[SiH3]c1cc(C2CC2)no1**

Energy above the relaxed shape: 75.1 kcal/mol

Si1: at (-2.031, -2.398, 1.672); force (2.8, 1.6, -1.2)
C2: at (-1.383, -1.053, 0.556); force (-27.0, -3.2, -6.4)
C3: at (-0.156, -0.482, 0.423); force (82.9, -16.6, 46.3)
C4: at (0.044, 0.488, -0.473); force (-297.1, -69.4, -36.9)
C5: at (0.666, 1.414, -1.174); force (108.1, 70.9, -32.4)
C6: at (1.733, 1.987, -0.275); force (24.2, 14.2, -6.4)
C7: at (2.100, 0.963, -1.304); force (23.4, 14.5, -4.6)
N8: at (-1.555, 0.496, -1.053); force (59.7, -4.7, 25.9)
O9: at (-2.235, -0.478, -0.323); force (40.5, 20.4, -5.9)
H10: at (-2.539, -3.518, 0.864); force (-0.4, -0.2, 0.2)
H11: at (-3.108, -1.870, 2.524); force (-0.5, -0.2, 0.3)
H12: at (-0.893, -2.839, 2.498); force (-0.3, -0.1, 0.1)
H13: at (0.734, -0.718, 0.978); force (-3.7, -19.8, 18.4)
H14: at (0.276, 2.054, -1.950); force (-14.1, -9.3, 4.3)
H15: at (1.718, 1.682, 0.760); force (-1.6, 1.3, 0.1)
H16: at (2.024, 3.012, -0.446); force (2.1, -0.1, -0.5)
H17: at (2.334, -0.034, -0.965); force (-1.0, -0.4, -2.0)
H18: at (2.641, 1.288, -2.178); force (1.9, 1.3, 0.3)

**OCCCOCF**

Energy above the relaxed shape: 63.2 kcal/mol

O1: at (0.579, -2.166, 0.795); force (-9.6, -1.9, -149.1)
C2: at (0.803, -1.069, 1.528); force (-40.6, 47.3, 44.7)
C3: at (-0.323, -0.105, 1.426); force (-55.5, 45.9, -110.3)
C4: at (-0.283, 0.817, 0.014); force (92.5, -25.3, 88.7)
O5: at (-0.301, -0.079, -1.044); force (-37.0, 11.3, -43.0)
C6: at (-0.519, 0.522, -2.281); force (128.9, 106.5, 135.8)
F7: at (0.786, 1.221, -2.580); force (-29.8, -26.1, -4.8)
H8: at (0.422, -1.731, -0.235); force (13.0, -51.1, 94.6)
H9: at (0.725, -1.373, 2.547); force (23.7, -7.5, 23.1)
H10: at (1.633, -0.436, 1.295); force (34.5, -6.4, -0.2)
H11: at (-0.375, 0.743, 2.014); force (10.7, 27.8, 55.0)
H12: at (-1.357, -0.473, 1.350); force (12.1, -16.3, 11.7)
H13: at (0.807, 1.322, 0.087); force (-58.4, -14.8, -11.4)
H14: at (-1.075, 1.542, 0.114); force (-8.8, 4.3, -16.1)
H15: at (-1.059, 1.401, -2.290); force (-50.8, 24.1, 3.8)
H16: at (-0.607, -0.170, -2.912); force (-25.0, -117.7, -122.4)

**CO/C=C/C=N\C#N**

Energy above the relaxed shape: 53.3 kcal/mol

C1: at (1.136, 2.098, 0.439); force (-14.2, -72.8, 14.5)
O2: at (1.713, 1.351, -0.723); force (-62.2, -68.3, 17.6)
C3: at (1.022, 0.043, -0.952); force (-63.0, 128.1, 140.5)
C4: at (-0.122, -0.344, -0.166); force (141.8, -98.6, -204.4)
C5: at (-0.617, -1.635, -0.624); force (-39.4, 20.5, 44.6)
N6: at (-1.619, -2.329, -0.177); force (21.2, -16.9, -40.9)
C7: at (-2.285, -1.849, 0.812); force (-18.9, 33.3, 63.4)
N8: at (-2.743, -1.377, 1.777); force (-8.2, -5.2, -5.4)
H9: at (1.818, 2.942, 0.474); force (-11.6, 2.7, 10.5)
H10: at (1.211, 1.328, 1.462); force (-3.4, 57.3, -65.3)
H11: at (0.006, 2.324, 0.237); force (51.4, -3.5, 9.4)
H12: at (1.413, -0.353, -1.782); force (27.9, -44.3, -63.6)
H13: at (-0.506, 0.104, 0.566); force (-64.3, 85.0, 131.4)
H14: at (-0.237, -2.122, -1.433); force (43.0, -17.3, -52.2)

**CC[C@@H](N)c1ccccc1**

Energy above the relaxed shape: 110.1 kcal/mol

C1: at (0.024, -2.422, -0.626); force (-80.2, 53.7, -22.5)
C2: at (0.945, -1.788, 0.500); force (-12.1, -64.6, -133.0)
C3: at (0.237, -0.771, 1.137); force (-116.6, 89.0, 27.2)
N4: at (1.108, -0.196, 2.090); force (46.6, -43.7, 99.8)
C5: at (-0.134, 0.327, 0.138); force (-43.4, 106.6, 7.8)
C6: at (-1.501, 0.854, 0.050); force (63.9, 1.5, -65.8)
C7: at (-1.751, 2.011, -0.944); force (127.7, -62.6, 86.9)
C8: at (-0.754, 2.805, -1.480); force (86.6, -186.6, 186.6)
C9: at (0.691, 2.427, -1.092); force (-196.4, -82.6, 46.7)
C10: at (0.927, 1.284, -0.363); force (-9.1, -30.9, 27.5)
H11: at (-0.366, -1.617, -1.441); force (19.8, -28.1, 49.8)
H12: at (0.391, -3.124, -1.347); force (18.2, -22.1, 11.1)
H13: at (-0.995, -2.791, -0.151); force (48.7, 9.5, -21.1)
H14: at (1.789, -1.362, -0.081); force (3.4, -15.5, 26.3)
H15: at (1.017, -2.623, 1.104); force (38.1, -34.0, 36.5)
H16: at (-0.836, -1.061, 1.621); force (52.8, -0.8, -26.6)
H17: at (1.340, -1.033, 2.766); force (0.5, 42.9, -39.0)
H18: at (0.741, 0.431, 2.808); force (-14.1, 6.1, -21.9)
H19: at (-2.346, 0.202, 0.354); force (12.9, 17.4, -1.2)
H20: at (-2.685, 1.998, -1.209); force (-118.5, 18.9, -37.8)
H21: at (-1.018, 3.334, -2.190); force (-40.4, 131.7, -152.3)
H22: at (1.288, 2.969, -1.578); force (128.6, 91.5, -67.6)
H23: at (1.947, 1.060, 0.024); force (-16.9, 2.8, -17.4)

**CSC[C@@H](N=O)S(C)(=O)=O**

Energy above the relaxed shape: 108.2 kcal/mol

C1: at (1.868, -1.906, 1.743); force (116.2, 84.1, -34.1)
S2: at (0.966, -0.673, 2.532); force (-19.4, 48.1, -1.6)
C3: at (0.754, 0.568, 1.142); force (85.5, 27.6, 14.5)
C4: at (-0.287, 0.278, 0.247); force (10.1, -188.4, -151.7)
N5: at (-1.602, 0.141, 0.530); force (-116.6, 103.8, 56.5)
O6: at (-2.386, -0.762, 0.717); force (50.5, -34.0, -8.8)
S7: at (-0.311, 1.171, -1.368); force (-117.0, 57.5, 129.7)
C8: at (-1.727, 0.476, -2.177); force (21.7, 172.0, -9.7)
O9: at (0.720, 0.712, -2.128); force (120.2, -19.6, -68.9)
O10: at (-0.551, 2.514, -0.826); force (13.0, -24.4, -53.3)
H11: at (2.947, -1.293, 1.214); force (-68.1, -49.4, 37.2)
H12: at (2.181, -2.666, 2.374); force (14.8, -26.0, 32.8)
H13: at (1.387, -2.299, 0.955); force (-40.2, -32.8, -64.7)
H14: at (0.488, 1.472, 1.619); force (-0.2, 26.1, 22.6)
H15: at (1.692, 0.895, 0.402); force (-41.1, -30.6, 53.7)
H16: at (-0.061, -0.788, -0.344); force (8.2, 30.4, 34.4)
H17: at (-2.544, 0.922, -1.697); force (-38.8, -12.3, 14.2)
H18: at (-1.602, -0.419, -2.527); force (6.9, -127.8, -19.1)
H19: at (-1.614, 1.071, -3.131); force (-5.8, -4.5, 16.4)

**N/C=C/C(N)=O**

Energy above the relaxed shape: 4.4 kcal/mol

N1: at (1.076, -2.182, 0.341); force (9.4, 16.5, 20.8)
C2: at (0.360, -1.176, -0.247); force (-3.3, 4.4, 13.1)
C3: at (0.152, 0.056, 0.242); force (3.8, 13.3, 18.8)
C4: at (-0.744, 0.993, -0.493); force (38.3, 10.0, 62.3)
N5: at (-0.865, 2.251, 0.060); force (51.7, -44.3, 35.5)
O6: at (-1.289, 0.705, -1.499); force (-35.7, -17.2, -65.5)
H7: at (1.713, -1.872, 1.081); force (-8.3, -12.1, -14.7)
H8: at (1.412, -2.904, -0.259); force (4.6, -4.1, -1.4)
H9: at (-0.174, -1.451, -1.120); force (-6.4, -3.6, -19.7)
H10: at (0.595, 0.373, 1.206); force (-4.4, -4.2, -16.7)
H11: at (-0.584, 2.382, 1.023); force (-4.9, 2.3, -10.6)
H12: at (-1.541, 2.805, -0.320); force (-44.9, 38.9, -22.0)